## Geometry (calculated, isolated molecules, Å, at the energy minimum)

### CP(C)[C@@H]1CCNC[C@@H]1NC(C)(C)C, C11H25N2P

39
C11H25N2P
C 1.634 3.581 0.052
P 0.305 2.340 0.341
C -0.603 2.541 -1.243
C 1.290 0.785 0.092
C 1.774 0.498 -1.329
C 2.614 -0.771 -1.360
N 1.826 -1.878 -0.826
C 1.479 -1.648 0.571
C 0.542 -0.438 0.649
N -0.704 -0.647 -0.089
C -1.887 -1.104 0.657
C -2.937 -1.446 -0.394
C -2.406 0.037 1.526
C -1.636 -2.338 1.530
H 2.145 3.440 -0.901
H 2.365 3.536 0.859
H 1.191 4.577 0.060
H -1.322 1.731 -1.344
H -1.139 3.490 -1.210
H 0.059 2.546 -2.110
H 2.173 0.937 0.728
H 2.358 1.334 -1.717
H 0.912 0.363 -1.985
H 3.533 -0.608 -0.776
H 2.905 -1.011 -2.383
H 2.334 -2.746 -0.920
H 2.366 -1.449 1.192
H 0.985 -2.537 0.959
H 0.304 -0.243 1.696
H -0.508 -1.297 -0.843
H -3.869 -1.753 0.080
H -3.133 -0.581 -1.026
H -2.593 -2.266 -1.028
H -3.314 -0.271 2.045
H -1.676 0.338 2.277
H -2.628 0.909 0.912
H -2.558 -2.642 2.028
H -0.895 -2.136 2.303
H -1.286 -3.175 0.924

Rotational constants (GHz): 0.730, 0.500, 0.358

### CP(C)[C@@H]1CCNC[C@H]1NC(C)(C)C, C11H25N2P

39
C11H25N2P
C -0.532 2.725 -1.021
P -0.367 2.078 0.691
C 0.574 3.460 1.451
C 0.977 0.803 0.505
C 2.203 1.247 -0.296
C 3.253 0.150 -0.362
N 2.652 -1.039 -0.945
C 1.577 -1.536 -0.101
C 0.431 -0.525 -0.048
N -0.641 -1.049 0.794
C -1.825 -1.625 0.133
C -2.732 -2.115 1.254
C -1.419 -2.806 -0.740
C -2.587 -0.602 -0.716
H 0.400 3.133 -1.411
H -1.285 3.513 -1.019
H -0.882 1.935 -1.684
H 0.925 3.162 2.439
H 1.424 3.784 0.851
H -0.102 4.305 1.580
H 1.291 0.602 1.539
H 2.642 2.143 0.146
H 1.906 1.490 -1.318
H 4.087 0.470 -0.988
H 3.643 -0.037 0.651
H 3.351 -1.757 -1.073
H 1.217 -2.480 -0.504
H 1.895 -1.715 0.937
H 0.096 -0.351 -1.079
H -0.972 -0.308 1.401
H -3.648 -2.546 0.850
H -2.219 -2.867 1.851
H -3.009 -1.287 1.910
H -2.309 -3.275 -1.161
H -0.880 -3.548 -0.152
H -0.787 -2.491 -1.571
H -3.479 -1.055 -1.151
H -1.974 -0.231 -1.538
H -2.893 0.248 -0.105

Rotational constants (GHz): 0.714, 0.482, 0.337

### CP(C)[C@@H]1CCNC[C@@]2(B(O)O)CCNCC[C@H]2C1, C13H28BN2O2P

47
C13H28BN2O2P
C -3.647 2.083 0.090
P -2.671 1.532 1.549
C -3.983 0.530 2.361
C -1.681 0.166 0.760
C -1.040 -0.722 1.830
C -0.038 -0.053 2.760
N 1.046 0.574 2.019
C 1.815 -0.340 1.178
C 1.768 0.042 -0.309
B 2.341 1.524 -0.416
O 3.417 1.847 0.362
O 1.898 2.491 -1.276
C 2.782 -0.897 -1.013
C 2.651 -1.088 -2.530
N 1.744 -2.145 -2.962
C 0.330 -1.931 -2.699
C -0.077 -1.500 -1.286
C 0.365 -0.064 -0.957
C -0.744 0.794 -0.289
H -4.050 1.237 -0.473
H -4.476 2.699 0.438
H -3.035 2.694 -0.571
H -4.801 1.192 2.644
H -4.373 -0.248 1.700
H -3.605 0.067 3.271
H -2.407 -0.463 0.232
H -1.831 -1.154 2.448
H -0.566 -1.572 1.337
H 0.321 -0.815 3.468
H -0.536 0.725 3.340
H 1.661 1.061 2.654
H 1.463 -1.370 1.304
H 2.864 -0.341 1.483
H 3.708 2.747 0.195
H 1.121 2.231 -1.771
H 3.790 -0.540 -0.785
H 2.716 -1.893 -0.557
H 3.634 -1.337 -2.931
H 2.350 -0.158 -3.019
H 2.036 -3.015 -2.537
H -0.183 -2.859 -2.958
H -0.030 -1.170 -3.400
H 0.316 -2.214 -0.557
H -1.166 -1.567 -1.228
H 0.484 0.402 -1.945
H -0.285 1.685 0.141
H -1.397 1.134 -1.099

Rotational constants (GHz): 0.504, 0.233, 0.207

### CP(C)C1CCOCC1, C7H15OP

24
C7H15OP
C 1.212 0.142 -2.490
P 1.520 -0.574 -0.824
C 2.671 0.714 -0.193
C -0.033 -0.040 0.028
C -1.248 -0.797 -0.512
C -2.493 -0.441 0.282
O -2.328 -0.711 1.661
C -1.269 0.054 2.205
C 0.058 -0.267 1.538
H 2.135 0.103 -3.066
H 0.877 1.180 -2.430
H 0.465 -0.445 -3.022
H 3.596 0.673 -0.766
H 2.247 1.716 -0.279
H 2.920 0.520 0.849
H -0.174 1.033 -0.159
H -1.416 -0.565 -1.566
H -1.072 -1.873 -0.433
H -3.349 -1.029 -0.043
H -2.731 0.623 0.145
H -1.495 1.123 2.090
H -1.241 -0.178 3.268
H 0.310 -1.312 1.735
H 0.840 0.353 1.981

Rotational constants (GHz): 2.674, 0.845, 0.697

### CP(C)[C@@H]1CCS[C@@H]1S(N)(=O)=O, C6H14NO2PS2

26
C6H14NO2PS2
C 0.228 -2.682 0.071
P -0.304 -1.304 1.160
C 0.977 -1.488 2.469
C 0.508 0.113 0.257
C 0.417 1.429 1.030
C 1.025 2.512 0.144
S 0.629 2.066 -1.581
C 0.005 0.416 -1.160
S -1.783 0.370 -1.337
N -1.963 0.943 -2.866
O -2.367 1.277 -0.401
O -2.184 -1.004 -1.388
H -0.372 -2.678 -0.836
H 0.047 -3.624 0.590
H 1.289 -2.621 -0.182
H 0.886 -0.691 3.205
H 0.806 -2.433 2.985
H 1.991 -1.490 2.062
H 1.566 -0.150 0.132
H -0.628 1.655 1.234
H 0.952 1.369 1.977
H 2.107 2.549 0.244
H 0.613 3.495 0.354
H 0.366 -0.307 -1.890
H -2.601 0.356 -3.383
H -2.208 1.922 -2.888

Rotational constants (GHz): 0.873, 0.589, 0.427